Enthalpies of isomers, calculated (gas phase, 298.15 K, machine-learned potential, ±1.1 kJ/mol):

C13H31N3OSSi

{"isomer": "C[C@@H]1S[C@H]([Si](C)(C)CC(C)(C)C)[C@@H](NN)C[C@H]1NO", "delta_h_relative_to_the_lowest_isomer_listed_kj_per_mol": 0.0}
{"isomer": "C[C@@H]1S[C@@H]([Si](C)(C)CC(C)(C)C)[C@@H](NN)C[C@H]1NO", "delta_h_relative_to_the_lowest_isomer_listed_kj_per_mol": 1.8}
{"isomer": "C[C@@H]1S[C@@H]([Si](C)(C)CC(C)(C)C)[C@H](NN)C[C@@H]1NO", "delta_h_relative_to_the_lowest_isomer_listed_kj_per_mol": 2.0}
{"isomer": "C[C@@H]1S[C@H]([Si](C)(C)CC(C)(C)C)[C@@H](NN)C[C@@H]1NO", "delta_h_relative_to_the_lowest_isomer_listed_kj_per_mol": 3.1}

C10H14O2S

{"isomer": "O[C@@H](CC1CC1)[C@@H](O)c1cccs1", "delta_h_relative_to_the_lowest_isomer_listed_kj_per_mol": 0.0}
{"isomer": "O[C@H](CC1CC1)[C@@H](O)c1cccs1", "delta_h_relative_to_the_lowest_isomer_listed_kj_per_mol": 2.1}